## Tautomers (calculated, isolated molecules, 298.15 K, machine-learned potential, ±1.7 kJ/mol)

tautomer A: tautomer B, ΔH (A to B) (kJ/mol), ΔG (A to B) (kJ/mol), B at equilibrium (%)
C=COC(=O)CC(C)C: C=COC(O)=CC(C)C, 107, 106, <1